**Geometry of c1coc(-c2ccc([C@@H]3CO3)cc2)c1, C12H10O2, calculated (isolated molecules, Å, at the energy minimum)**

24
C12H10O2
C 1.839 -0.168 -0.141
C -3.566 -2.659 -0.648
C -2.517 -3.510 -0.752
C -0.534 -0.607 -0.246
C 1.600 1.182 0.095
C -1.649 -1.526 -0.421
H 2.857 -0.530 -0.197
O 2.485 3.501 0.093
H 3.691 1.772 -0.090
C -0.771 0.754 -0.020
H -3.534 -0.438 -0.306
H 1.918 3.079 2.096
H 3.714 3.386 1.823
H -2.438 -4.569 -0.916
H 0.093 2.691 0.303
C 0.282 1.637 0.148
C -3.002 -1.364 -0.433
C 2.737 2.110 0.301
C 2.764 3.058 1.420
C 0.785 -1.058 -0.306
O -1.342 -2.841 -0.617
H -4.607 -2.918 -0.716
H -1.787 1.122 0.020
H 0.982 -2.104 -0.489

Rotational constants (GHz): 2.901, 0.303, 0.280